Interaction energies of CC1=CC1 and c1ccsc1 (thiophene), C···S, computed (gas phase, molecules kept rigid in the shapes that they have in contact, zero with the same shapes far apart, from a machine-learned potential, ±0.004 eV):

distance (Å): energy (eV)
3.32: -0.066
3.52: -0.128
3.72: -0.142
3.92: -0.134
4.12: -0.117
4.42: -0.090
4.72: -0.066
5.22: -0.039
5.72: -0.023
6.72: -0.008
7.72: -0.004
9.72: -0.001